Conformers, calculated (gas phase, atoms numbered as in the SMILES, hydrogens last, from a machine-learned potential, ±0.4 kJ/mol)

CNCC(=O)Nc1[nH]cnc1N(O)C(F)(F)F

| conformer | shape | relative energy (kJ/mol) |
| --- | --- | --- |
| 1 | C1-N2-C3-C4 85°; N2-C3-C4-O5 -163°; C3-C4-N6-C7 -179°; C4-N6-C7-N8 -4°; N10-C11-N12-O13 -38°; hydrogen bond N8-H···O5 2.06 Å; hydrogen bond O13-H···N10 2.25 Å | 0.0 |
| 2 | C1-N2-C3-C4 86°; N2-C3-C4-O5 -165°; C3-C4-N6-C7 179°; C4-N6-C7-N8 -3°; N10-C11-N12-O13 42°; hydrogen bond N8-H···O5 2.06 Å; hydrogen bond O13-H···N10 2.30 Å | 0.8 |
| 3 | C1-N2-C3-C4 -160°; N2-C3-C4-O5 -165°; C3-C4-N6-C7 179°; C4-N6-C7-N8 -1°; N10-C11-N12-O13 43°; hydrogen bond N8-H···O5 2.06 Å | 4.6 |
| 4 | C1-N2-C3-C4 -66°; N2-C3-C4-O5 -31°; C3-C4-N6-C7 176°; C4-N6-C7-N8 1°; N10-C11-N12-O13 43°; hydrogen bond N8-H···O5 2.06 Å | 14.7 |
| 5 | C1-N2-C3-C4 -164°; N2-C3-C4-O5 -164°; C3-C4-N6-C7 177°; C4-N6-C7-N8 -3°; N10-C11-N12-O13 -143°; hydrogen bond N8-H···O5 2.04 Å | 25.7 |

O=C[C@H]1CO[C@H](F)C1

| conformer | shape | relative energy (kJ/mol) |
| --- | --- | --- |
| 1 | O1-C2-C3-C4 -121° | 0.0 |
| 2 | O1-C2-C3-C4 -3° | 2.0 |
| 3 | O1-C2-C3-C4 8° | 2.6 |

15
O=C[C@H]1CO[C@H](F)C1 conformer 1, 0.0 kJ/mol
O 1.955 -1.713 0.096
C 1.856 -0.523 -0.056
C 0.673 0.313 0.379
C 0.067 1.026 -0.836
O -0.931 0.121 -1.301
C -1.553 -0.397 -0.183
F -2.530 0.493 0.253
C -0.492 -0.530 0.904
H 2.661 0.047 -0.555
H 1.043 1.040 1.103
H -0.389 1.975 -0.552
H 0.769 1.193 -1.651
H -2.067 -1.309 -0.467
H -0.884 -0.171 1.851
H -0.179 -1.566 1.015

15
O=C[C@H]1CO[C@H](F)C1 conformer 2, 2.0 kJ/mol
O -0.005 -2.429 -1.358
C 0.766 -1.650 -0.855
C 0.445 -0.222 -0.513
C -0.952 0.240 -0.923
O -1.463 1.013 0.179
C -0.469 1.209 1.103
F 0.269 2.346 0.777
C 0.450 0.013 1.008
H 1.790 -1.971 -0.592
H 1.215 0.409 -0.960
H -1.619 -0.603 -1.082
H -0.935 0.862 -1.815
H -0.919 1.399 2.073
H 1.434 0.210 1.424
H -0.008 -0.827 1.532

15
O=C[C@H]1CO[C@H](F)C1 conformer 3, 2.6 kJ/mol
O 0.478 2.240 -1.533
C 1.039 1.494 -0.771
C 0.355 0.642 0.269
C -1.172 0.646 0.159
O -1.525 -0.645 -0.355
C -0.604 -1.542 0.123
F -0.897 -1.864 1.446
C 0.743 -0.843 0.093
H 2.139 1.387 -0.804
H 0.685 1.004 1.244
H -1.641 0.789 1.131
H -1.533 1.390 -0.544
H -0.679 -2.462 -0.449
H 1.402 -1.221 0.868
H 1.210 -1.015 -0.878

CC(=O)N[C@H]1CSC[C@H](C(N)=O)[C@@H]1S(C)(=O)=O

| conformer | shape | relative energy (kJ/mol) |
| --- | --- | --- |
| 1 | C1-C2-N4-C5 179°; C2-N4-C5-C6 162°; C8-C9-C10-N11 13°; C9-C10-N11-H28 -29°; C9-C13-S14-C15 113°; N4 on C5 axial; C10 on C9 equatorial; S14 on C13 axial | 0.0 |
| 2 | C1-C2-N4-C5 176°; C2-N4-C5-C6 162°; C8-C9-C10-N11 13°; C9-C10-N11-H28 -28°; C9-C13-S14-C15 113°; N4 on C5 axial; C10 on C9 equatorial; S14 on C13 axial | 0.0 |
| 3 | C1-C2-N4-C5 171°; C2-N4-C5-C6 78°; C8-C9-C10-N11 -52°; C9-C10-N11-H28 179°; C9-C13-S14-C15 42°; N4 on C5 equatorial; C10 on C9 axial; S14 on C13 equatorial; hydrogen bond N4-H···O17 2.01 Å | 13.2 |
| 4 | C1-C2-N4-C5 -168°; C2-N4-C5-C6 -68°; C8-C9-C10-N11 73°; C9-C10-N11-H28 20°; C9-C13-S14-C15 -97°; N4 on C5 equatorial; C10 on C9 axial; S14 on C13 equatorial | 17.9 |
| 5 | C1-C2-N4-C5 178°; C2-N4-C5-C6 169°; C8-C9-C10-N11 160°; C9-C10-N11-H28 166°; C9-C13-S14-C15 -40°; N4 on C5 axial; C10 on C9 equatorial; S14 on C13 axial | 23.3 |

CC(=O)N[C@H]1CSC[C@@H](C(N)=O)[C@@H]1S(C)(=O)=O

| conformer | shape | relative energy (kJ/mol) |
| --- | --- | --- |
| 1 | C1-C2-N4-C5 166°; C2-N4-C5-C6 164°; C8-C9-C10-N11 -51°; C9-C10-N11-H28 -173°; C9-C13-S14-C15 153° | 0.0 |
| 2 | C1-C2-N4-C5 176°; C2-N4-C5-C6 163°; C8-C9-C10-N11 -106°; C9-C10-N11-H28 -32°; C9-C13-S14-C15 153° | 2.5 |
| 3 | C1-C2-N4-C5 -179°; C2-N4-C5-C6 172°; C8-C9-C10-N11 170°; C9-C10-N11-H28 -30°; C9-C13-S14-C15 81°; N4 on C5 axial; C10 on C9 axial; S14 on C13 axial | 13.1 |
| 4 | C1-C2-N4-C5 170°; C2-N4-C5-C6 74°; C8-C9-C10-N11 -115°; C9-C10-N11-H28 -23°; C9-C13-S14-C15 86°; N4 on C5 equatorial; C10 on C9 equatorial; S14 on C13 equatorial; hydrogen bond N4-H···O17 1.99 Å | 17.5 |
| 5 | C1-C2-N4-C5 167°; C2-N4-C5-C6 76°; C8-C9-C10-N11 -105°; C9-C10-N11-H28 -9°; C9-C13-S14-C15 72°; N4 on C5 equatorial; C10 on C9 equatorial; S14 on C13 equatorial; hydrogen bond N4-H···O17 1.97 Å | 18.2 |

c1ccc(N[C@]23CCCCCC[C@@H]2CNCC3)cc1

| conformer | shape | relative energy (kJ/mol) |
| --- | --- | --- |
| 1 | C3-C4-N5-C6 -139°; C4-N5-C6-C7 -82°; N5 on C6 axial; C7 on C6 equatorial; C12 on C13 equatorial | 0.0 |
| 2 | C3-C4-N5-C6 -36°; C4-N5-C6-C7 -40°; N5 on C6 axial; C7 on C6 equatorial; C12 on C13 equatorial | 7.3 |
| 3 | C3-C4-N5-C6 27°; C4-N5-C6-C7 -75°; N5 on C6 axial; C7 on C6 equatorial; C12 on C13 equatorial | 13.1 |